Conformers of COC(=O)/C=C\C(=O)OC, calculated (gas phase, atoms numbered as in the SMILES, hydrogens last, ±0.1 kcal/mol)

| conformer | shape | energy above the lowest (kcal/mol) |
| --- | --- | --- |
| 1 | C1-O2-C3-O4 -7°; O2-C3-C5-C6 -81°; C5-C6-C7-O8 -5°; C6-C7-O9-C10 180° | 0.00 |
| 2 | C1-O2-C3-O4 5°; O2-C3-C5-C6 46°; C5-C6-C7-O8 -137°; C6-C7-O9-C10 -177° | 1.04 |
| 3 | C1-O2-C3-O4 2°; O2-C3-C5-C6 141°; C5-C6-C7-O8 -42°; C6-C7-O9-C10 -180° | 1.20 |